## Calculated conformers (isolated molecules, atoms numbered as in the SMILES, hydrogens last, machine-learned potential, ±0.4 kJ/mol)

### CCO[C@@]1(Br)CC[C@H](S(=O)(=O)c2ncccc2OC)N1

conformer,shape,energy above the lowest (kJ/mol)
1,C1-C2-O3-C4 176°; C2-O3-C4-Br5 71°; C7-C8-S9-O10 -173°; C8-S9-C12-N13 92°; C16-C17-O18-C19 3°,0.00
2,C1-C2-O3-C4 -180°; C2-O3-C4-Br5 -64°; C7-C8-S9-O10 -62°; C8-S9-C12-N13 -1°; C16-C17-O18-C19 1°,3.30
3,C1-C2-O3-C4 -177°; C2-O3-C4-Br5 73°; C7-C8-S9-O10 -73°; C8-S9-C12-N13 112°; C16-C17-O18-C19 78°,14.29
4,C1-C2-O3-C4 180°; C2-O3-C4-Br5 72°; C7-C8-S9-O10 59°; C8-S9-C12-N13 113°; C16-C17-O18-C19 78°,14.31

### CCO[C@@]1(Br)CSCCN[C@H]1C(F)(F)F

conformer,shape,energy above the lowest (kJ/mol)
1,C1-C2-O3-C4 168°; C2-O3-C4-Br5 -67°; N10-C11-C12-F13 46°,0.00
2,C1-C2-O3-C4 171°; C2-O3-C4-Br5 -73°; N10-C11-C12-F13 177°,3.54
3,C1-C2-O3-C4 166°; C2-O3-C4-Br5 -67°; N10-C11-C12-F13 174°,5.54
4,C1-C2-O3-C4 -119°; C2-O3-C4-Br5 46°; N10-C11-C12-F13 -66°,11.25